Conformers of CC(=O)[C@]1([C@](O)(CN)Nc2ccccc2)CCNC1, computed (isolated molecules, atoms numbered as in the SMILES, hydrogens last, ±0.4 kJ/mol):

conformer: shape | relative energy (kJ/mol)
- 1: C1-C2-C4-C5 -179°; C2-C4-C5-O6 -178°; C4-C5-O6-H23 -146°; C4-C5-C7-N8 154°; C5-C7-N8-H26 -157°; hydrogen bond O6-H···N8 1.92 Å; hydrogen bond N9-H···O3 2.07 Å | 0.00
- 2: C1-C2-C4-C5 -105°; C2-C4-C5-O6 174°; C4-C5-O6-H23 0°; C4-C5-C7-N8 -68°; C5-C7-N8-H26 172°; hydrogen bond O6-H···N18 1.91 Å; hydrogen bond N9-H···O3 2.12 Å | 1.67
- 3: C1-C2-C4-C5 -151°; C2-C4-C5-O6 -52°; C4-C5-O6-H23 43°; C4-C5-C7-N8 179°; C5-C7-N8-H26 -66°; hydrogen bond O6-H···O3 1.78 Å; hydrogen bond N9-H···N8 2.18 Å | 7.94
- 4: C1-C2-C4-C5 101°; C2-C4-C5-O6 176°; C4-C5-O6-H23 -156°; C4-C5-C7-N8 166°; C5-C7-N8-H26 -157°; hydrogen bond O6-H···N8 1.98 Å | 11.22